# Conformers (computed, isolated molecules, atoms numbered as in the SMILES, hydrogens last, from a machine-learned potential, ±0.4 kJ/mol)

## C[C@@H](C=O)Sc1nc(OC(F)(F)F)nn1/C=N\O

| conformer | shape | energy above the lowest (kJ/mol) |
| --- | --- | --- |
| 1 | C1-C2-C3-O4 -2°; C1-C2-S5-C6 154°; C2-S5-C6-N7 15°; N7-C8-O9-C10 -5°; C8-O9-C10-F11 -59° | 0.0 |
| 2 | C1-C2-C3-O4 -1°; C1-C2-S5-C6 153°; C2-S5-C6-N7 15°; N7-C8-O9-C10 -176°; C8-O9-C10-F11 178° | 0.2 |
| 3 | C1-C2-C3-O4 -5°; C1-C2-S5-C6 158°; C2-S5-C6-N7 -1°; N7-C8-O9-C10 178°; C8-O9-C10-F11 -60°; hydrogen bond O18-H···N14 1.83 Å | 0.8 |
| 4 | C1-C2-C3-O4 117°; C1-C2-S5-C6 74°; C2-S5-C6-N7 7°; N7-C8-O9-C10 -4°; C8-O9-C10-F11 63°; hydrogen bond O18-H···N14 1.82 Å | 1.2 |
| 5 | C1-C2-C3-O4 1°; C1-C2-S5-C6 87°; C2-S5-C6-N7 9°; N7-C8-O9-C10 -177°; C8-O9-C10-F11 61°; hydrogen bond O18-H···N14 1.83 Å | 4.1 |

## C[C@@H](C=O)c1n[nH]cc1C(F)F

| conformer | shape | energy above the lowest (kJ/mol) |
| --- | --- | --- |
| 1 | C1-C2-C3-O4 130°; C1-C2-C5-N6 0°; C8-C9-C10-F11 19° | 0.0 |
| 2 | C1-C2-C3-O4 132°; C1-C2-C5-N6 98°; C8-C9-C10-F11 -134° | 0.5 |
| 3 | C1-C2-C3-O4 -138°; C1-C2-C5-N6 -19°; C8-C9-C10-F11 112° | 2.3 |
| 4 | C1-C2-C3-O4 10°; C1-C2-C5-N6 122°; C8-C9-C10-F11 -93° | 2.9 |
| 5 | C1-C2-C3-O4 -14°; C1-C2-C5-N6 127°; C8-C9-C10-F11 10° | 5.4 |

## C[C@@H](CB(O)O)[C@@H](Oc1ccccc1)c1ccccc1

| conformer | shape | energy above the lowest (kJ/mol) |
| --- | --- | --- |
| 1 | C1-C2-C3-B4 -153°; C2-C3-B4-O5 -133°; C3-B4-O5-H27 11°; C3-B4-O6-H28 179°; C1-C2-C7-O8 68° | 0.0 |
| 2 | C1-C2-C3-B4 -69°; C2-C3-B4-O5 -15°; C3-B4-O5-H27 -177°; C3-B4-O6-H28 -2°; C1-C2-C7-O8 173° | 6.3 |
| 3 | C1-C2-C3-B4 -168°; C2-C3-B4-O5 11°; C3-B4-O5-H27 178°; C3-B4-O6-H28 -178°; C1-C2-C7-O8 -58° | 9.1 |
| 4 | C1-C2-C3-B4 -171°; C2-C3-B4-O5 57°; C3-B4-O5-H27 -173°; C3-B4-O6-H28 -177°; C1-C2-C7-O8 178° | 11.5 |
| 5 | C1-C2-C3-B4 60°; C2-C3-B4-O5 -161°; C3-B4-O5-H27 -177°; C3-B4-O6-H28 -179°; C1-C2-C7-O8 62° | 12.3 |

## C[C@@H](CB(O)O)[C@H](Oc1ccccc1)c1ccccc1

| conformer | shape | energy above the lowest (kJ/mol) |
| --- | --- | --- |
| 1 | C1-C2-C3-B4 -166°; C2-C3-B4-O5 53°; C3-B4-O5-H27 178°; C3-B4-O6-H28 7°; C1-C2-C7-O8 -174° | 0.0 |
| 2 | C1-C2-C3-B4 -67°; C2-C3-B4-O5 158°; C3-B4-O5-H27 -3°; C3-B4-O6-H28 -177°; C1-C2-C7-O8 -65° | 4.2 |
| 3 | C1-C2-C3-B4 -179°; C2-C3-B4-O5 70°; C3-B4-O5-H27 179°; C3-B4-O6-H28 177°; C1-C2-C7-O8 175° | 12.5 |
| 4 | C1-C2-C3-B4 -161°; C2-C3-B4-O5 -147°; C3-B4-O5-H27 -177°; C3-B4-O6-H28 -177°; C1-C2-C7-O8 -64° | 14.8 |

## C[C@@H](CB(O)O)[C@@H]1CCCO1

| conformer | shape | energy above the lowest (kJ/mol) |
| --- | --- | --- |
| 1 | C1-C2-C3-B4 67°; C2-C3-B4-O5 -81°; C3-B4-O5-H18 1°; C3-B4-O6-H19 -180°; C1-C2-C7-C8 177° | 0.0 |
| 2 | C1-C2-C3-B4 -175°; C2-C3-B4-O5 62°; C3-B4-O5-H18 -176°; C3-B4-O6-H19 -176°; C1-C2-C7-C8 -59° | 2.8 |
| 3 | C1-C2-C3-B4 70°; C2-C3-B4-O5 -75°; C3-B4-O5-H18 180°; C3-B4-O6-H19 -177°; C1-C2-C7-C8 65° | 13.7 |
| 4 | C1-C2-C3-B4 -66°; C2-C3-B4-O5 -27°; C3-B4-O5-H18 -178°; C3-B4-O6-H19 177°; C1-C2-C7-C8 65° | 14.2 |

## C[C@@H](CB(O)O)[C@H]1CCCO1

| conformer | shape | energy above the lowest (kJ/mol) |
| --- | --- | --- |
| 1 | C1-C2-C3-B4 -171°; C2-C3-B4-O5 50°; C3-B4-O5-H18 176°; C3-B4-O6-H19 10°; C1-C2-C7-C8 71° | 0.0 |
| 2 | C1-C2-C3-B4 71°; C2-C3-B4-O5 113°; C3-B4-O5-H18 175°; C3-B4-O6-H19 7°; C1-C2-C7-C8 177° | 5.7 |
| 3 | C1-C2-C3-B4 -68°; C2-C3-B4-O5 -19°; C3-B4-O5-H18 -178°; C3-B4-O6-H19 -2°; C1-C2-C7-C8 61° | 6.8 |
| 4 | C1-C2-C3-B4 -171°; C2-C3-B4-O5 53°; C3-B4-O5-H18 -3°; C3-B4-O6-H19 11°; C1-C2-C7-C8 71° | 12.6 |
| 5 | C1-C2-C3-B4 -65°; C2-C3-B4-O5 -33°; C3-B4-O5-H18 2°; C3-B4-O6-H19 -3°; C1-C2-C7-C8 176° | 18.5 |